Calculated enthalpies of isomers (gas phase, 298.15 K):

C9H16O3 (±0.2 kcal/mol):

isomer,relative enthalpy (kcal/mol)
CC(=O)OCO/C=C/C(C)(C)C,0.0
CC(=O)OCO/C=C\C(C)(C)C,0.5

C10H23NOSi (±0.6 kcal/mol):

isomer,relative enthalpy (kcal/mol)
CC(C)(C)CN(C=O)C[Si](C)(C)C,0.0
CN[C@@H]1C[C@H](O)C[C@H]([Si](C)(C)C)C1,9.5
CO/C(CC(C)C)=N/C[Si](C)(C)C,16.5

C6H9NO3 (±0.2 kcal/mol):

isomer,relative enthalpy (kcal/mol)
C[C@@H]1C(=O)N[C@H]1CC(=O)O,0.0
C[C@@H]1C(=O)N[C@@H]1CC(=O)O,0.8

C13H24N6O4 (±0.3 kcal/mol):

isomer,relative enthalpy (kcal/mol)
CO[C@@H]1CO[C@@](O)(N(C)C[C@H](O)c2c(N)nnnc2N(C)C)C1,0.0
CO[C@@H]1CO[C@@](O)(N(C)C[C@@H](O)c2c(N)nnnc2N(C)C)C1,0.1
CO[C@@H]1CO[C@](O)(N(C)C[C@H](O)c2c(N)nnnc2N(C)C)C1,0.4
CO[C@@H]1CO[C@](O)(N(C)C[C@@H](O)c2c(N)nnnc2N(C)C)C1,2.2

C7H10N2O2S (±0.5 kcal/mol):

isomer,relative enthalpy (kcal/mol)
NS(=O)(=O)CCc1cccnc1,0.0
NCc1cccc(S(N)(=O)=O)c1,1.8
CS(=O)(=O)c1cccnc1CN,10.1
CCOc1cnc(SCO)cn1,10.8
CS(=O)(=O)c1nc(C2CC2)c[nH]1,25.4
CS(=O)(=O)c1cccc(NN)c1,25.5
C=C(C)c1cc(S(C)(=O)=O)n[nH]1,27.6
CCc1cnncc1S(C)(=O)=O,33.3
COCc1ccnc([S@@](C)=O)n1,35.3
CS(=O)(=O)c1cc(C2CC2)[nH]n1,38.3
C=CC1([C@@H](C#N)S(N)(=O)=O)CC1,41.0
C#CC[C@@](N)(C#N)CS(C)(=O)=O,50.3

C6H13NO (±0.18 kcal/mol):

isomer,relative enthalpy (kcal/mol)
CC/C=C/[C@@H](O)CN,0.0
CC/C=C\[C@@H](O)CN,1.6